# Bond lengths and angles of C=CC/C=C\[C@@H](O)SC, computed (isolated molecules, atoms numbered as in the SMILES, hydrogens last)

| bond | length (Å) |
| --- | --- |
| C1=C2 | 1.332 |
| C2-C3 | 1.502 |
| C3-C4 | 1.502 |
| C4=C5 | 1.334 |
| C5-C6 | 1.497 |
| C6-O7 | 1.413 |
| C6-S8 | 1.822 |
| S8-C9 | 1.802 |
| C1-H10 | 1.080 |
| C1-H11 | 1.082 |
| C2-H12 | 1.084 |
| C3-H13 | 1.092 |
| C3-H14 | 1.091 |
| C4-H15 | 1.084 |
| C5-H16 | 1.083 |
| C6-H17 | 1.093 |
| O7-H18 | 0.961 |
| C9-H19 | 1.087 |
| C9-H20 | 1.087 |
| C9-H21 | 1.087 |

| angle | value (degrees) |
| --- | --- |
| C1-C2-C3 | 124.2 |
| C2-C3-C4 | 110.6 |
| C3-C4-C5 | 126.1 |
| C4-C5-C6 | 125.8 |
| C5-C6-O7 | 106.5 |
| C5-C6-S8 | 113.6 |
| O7-C6-S8 | 111.9 |
| C6-S8-C9 | 99.9 |